**Conformers of CC(=O)Nc1cc(C#N)cc([N+](=O)[O-])c1 (calculated, gas phase, atoms numbered as in the SMILES, hydrogens last, ±0.1 kcal/mol)**

conformer: shape | energy above the lowest (kcal/mol)
- 1: C1-C2-N4-C5 -180°; C2-N4-C5-C6 0°; C10-C11-N12-O13 -179° | 0.00
- 2: C1-C2-N4-C5 -176°; C2-N4-C5-C6 177°; C10-C11-N12-O13 -2° | 0.54
- 3: C1-C2-N4-C5 -1°; C2-N4-C5-C6 41°; C10-C11-N12-O13 178° | 4.08
- 4: C1-C2-N4-C5 1°; C2-N4-C5-C6 179°; C10-C11-N12-O13 -179° | 4.51